A distorted molecule, calculated positions (Å) and forces (eV/Å, ±0.009). Atoms in the order of the SMILES, hydrogens last

# CC(C)(C)[C@@H]1C(=O)N[C@H]1c1ccc(F)cc1

Energy above the relaxed shape: 2.631 eV

atom x y z Fx Fy Fz
C1 -0.868 0.554 -2.151 4.872 6.308 -0.521
C2 -0.787 1.634 -1.009 1.730 -2.637 -0.475
C3 0.383 2.564 -1.349 -3.088 3.582 2.060
C4 -2.116 2.335 -0.856 0.994 2.950 -1.139
C5 -0.452 0.792 0.243 -0.283 3.848 1.169
C6 0.002 1.751 1.488 -1.240 -2.248 -2.192
O7 -0.502 2.696 1.982 -0.024 1.553 1.240
N8 1.102 0.970 1.648 0.388 0.946 1.422
C9 0.869 0.162 0.499 2.985 -1.471 -2.480
C10 0.894 -1.316 0.692 -3.655 2.500 5.677
C11 1.318 -2.200 -0.138 2.351 -4.129 -4.366
C12 1.229 -3.658 0.054 1.908 2.620 -3.030
C13 0.687 -4.041 1.183 -2.134 -2.432 2.996
F14 0.629 -5.436 1.418 -0.038 1.977 -0.006
C15 0.058 -3.170 2.149 1.775 1.578 -2.179
C16 0.183 -1.752 1.897 1.027 -4.727 -1.173
H17 -1.514 -0.110 -2.035 -5.764 -5.716 1.628
H18 -1.152 1.072 -3.033 -0.029 0.505 -1.128
H19 0.070 0.063 -2.331 0.659 -0.027 0.019
H20 0.443 3.419 -0.519 -0.019 -1.777 -1.506
H21 0.047 3.125 -2.227 0.606 -0.177 -0.218
H22 1.325 2.150 -1.435 1.692 -1.059 -0.444
H23 -2.300 2.975 -1.857 0.098 -1.507 2.202
H24 -2.861 1.598 -0.702 -1.034 -0.425 0.028
H25 -2.085 3.068 0.011 -0.138 -0.938 -1.029
H26 -1.290 0.246 0.567 -0.981 -1.106 0.236
H27 1.918 1.129 2.222 0.034 -0.171 -0.145
H28 1.652 0.350 -0.289 -0.816 0.173 0.353
H29 1.803 -1.836 -1.075 -0.354 -0.468 0.727
H30 1.686 -4.330 -0.716 -0.666 0.620 1.066
H31 -0.364 -3.619 3.022 -0.291 0.116 0.341
H32 -0.198 -1.190 2.677 -0.564 1.741 0.871